Bond dissociation enthalpies, computed (gas phase, 298.15 K, machine-learned potential, ±0.5 kcal/mol)

N#CCOc1cccc(Cl)c1:

bond  radicals formed             bond dissociation enthalpy (kcal/mol)
C-C   [C]#N + [CH2]Oc1cccc(Cl)c1  112.9
C-O   [CH2]C#N + [O]c1cccc(Cl)c1  55.1
C-O   N#CC[O] + Clc1c[c]ccc1      102.1
C-Cl  N#CCOc1c[c]ccc1 + [Cl]      96.6
C-H   N#C[CH]Oc1cccc(Cl)c1 + [H]  89.1
C-H   N#CCOc1[c]ccc(Cl)c1 + [H]   113.3
C-H   N#CCOc1c[c]cc(Cl)c1 + [H]   113.1
C-H   N#CCOc1cc[c]c(Cl)c1 + [H]   115.6
C-H   N#CCOc1[c]c(Cl)ccc1 + [H]   114.5

Clc1ccc(C2C=N2)cc1:

bond  radicals formed             bond dissociation enthalpy (kcal/mol)
C-Cl  [Cl] + [c]1ccc(C2C=N2)cc1   97.2
C-C   Clc1cc[c]cc1 + [CH]1C=N1    109.7
C-H   Clc1[c]cc(C2C=N2)cc1 + [H]  114.4
C-H   Clc1c[c]c(C2C=N2)cc1 + [H]  113.2
C-H   Clc1ccc([C]2C=N2)cc1 + [H]  96.7
C-H   Clc1ccc(C2[C]=N2)cc1 + [H]  94.9